Computed electron affinities of radicals (isolated molecules, 298.15 K, machine-learned potential, ±2 kJ/mol)

radical	anion	electron affinity (kJ/mol)
C=Cc1cscc1[N]C(C)=O	C=Cc1cscc1[N-]C(C)=O	264
[CH2]C(=O)Nc1cscc1C=C	C=Cc1cscc1NC([CH2-])=O	183
C=Cc1cscc1[S]	C=Cc1cscc1[S-]	231
[CH2]S(=O)(=O)c1cscc1C=C	C=Cc1cscc1S([CH2-])(=O)=O	239
[CH2]C(=O)Nc1ccsc1	[CH2-]C(=O)Nc1ccsc1	179
CC(=O)[N]c1ccsc1	CC(=O)[N-]c1ccsc1	254
[CH2]C(=O)Nc1cscc1-c1ccccc1	[CH2-]C(=O)Nc1cscc1-c1ccccc1	182
CC(=O)[N]c1cscc1-c1ccccc1	CC(=O)[N-]c1cscc1-c1ccccc1	267
[CH2]C(=O)Nc1cscc1Br	[CH2-]C(=O)Nc1cscc1Br	193
CC(=O)[N]c1cscc1Br	CC(=O)[N-]c1cscc1Br	282
[CH2]C(=O)Nc1cscc1C	[CH2-]C(=O)Nc1cscc1C	175
CC(=O)[N]c1cscc1C	CC(=O)[N-]c1cscc1C	252
[CH2]C(=O)Nc1cscc1C(F)(F)F	[CH2-]C(=O)Nc1cscc1C(F)(F)F	190
CC(=O)[N]c1cscc1C(F)(F)F	CC(=O)[N-]c1cscc1C(F)(F)F	291
[CH2]C(=O)Nc1cscc1CN	[CH2-]C(=O)Nc1cscc1CN	170
CC(=O)[N]c1cscc1CN	CC(=O)[N-]c1cscc1CN	271
[CH2]C(=O)Nc1cscc1CO	[CH2-]C(=O)Nc1cscc1CO	210
CC(=O)[N]c1cscc1CO	CC(=O)[N-]c1cscc1CO	280